Computed positions (Å), a relaxed molecule. Atoms in the order of the SMILES, hydrogens last

atom x y z
C1 -3.078 -1.210 -0.583
C2 -2.489 -0.630 0.695
C3 -1.021 -0.971 0.831
O4 -0.581 -2.078 0.559
N5 -0.228 0.021 1.311
C6 1.202 -0.166 1.425
C7 1.908 0.000 0.091
C8 1.772 1.397 -0.472
C9 2.330 1.626 -1.851
O10 1.228 2.284 0.153
H11 -4.149 -1.030 -0.631
H12 -2.617 -0.759 -1.461
H13 -2.896 -2.281 -0.622
H14 -2.636 0.449 0.742
H15 -2.992 -1.060 1.564
H16 -0.578 0.962 1.332
H17 1.377 -1.169 1.806
H18 1.579 0.558 2.143
H19 2.975 -0.223 0.186
H20 1.512 -0.716 -0.633
H21 3.356 1.263 -1.913
H22 2.288 2.681 -2.101
H23 1.743 1.054 -2.571

Bonds of each atom but hydrogen, with their lengths:
C1: C2 1.522, H11 1.087, H12 1.089, H13 1.087
C2: C1 1.522, C3 1.513, H14 1.090, H15 1.092
C3: C2 1.513, O4 1.222, N5 1.358
O4: C3 1.222
N5: C3 1.358, C6 1.447, H16 1.004
C6: N5 1.447, C7 1.518, H17 1.087, H18 1.087
C7: C6 1.518, C8 1.512, H19 1.094, H20 1.093
C8: C7 1.512, C9 1.505, O10 1.214
C9: C8 1.505, H21 1.090, H22 1.085, H23 1.091
O10: C8 1.214

Double bonds: C3=O4, C8=O10

SMILES: CCC(=O)NCCC(C)=O